## Bond lengths and angles, calculated (isolated molecules, atoms numbered as in the SMILES, hydrogens last)

### N#Cc1ccc([C@H](C=O)C[C@H]2CO2)cc1

bond	length (Å)
N1#C2	1.158
C2-C3	1.435
C3:C4	1.395
C4:C5	1.388
C5:C6	1.394
C6-C7	1.512
C7-C8	1.513
C8=O9	1.206
C7-C10	1.528
C10-C11	1.499
C11-C12	1.460
C12-O13	1.433
C6:C14	1.397
C14:C15	1.387
C15:C3	1.396
O13-C11	1.433
C4-H16	1.080
C5-H17	1.082
C7-H18	1.095
C8-H19	1.104
C10-H20	1.090
C10-H21	1.092
C11-H22	1.085
C12-H23	1.082
C12-H24	1.082
C14-H25	1.083
C15-H26	1.080

angle	value (degrees)
N1-C2-C3	179.8
C2-C3-C4	119.9
C2-C3-C15	120.0
C4-C3-C15	120.2
C3-C4-C5	119.6
C4-C5-C6	120.7
C5-C6-C7	120.8
C5-C6-C14	119.1
C7-C6-C14	120.1
C6-C7-C8	109.1
C6-C7-C10	112.7
C8-C7-C10	111.7
C7-C8-O9	124.2
C7-C10-C11	111.0

### N#Cc1ccc([C@H](C=O)C[C@@H]2CO2)cc1

bond	length (Å)
N1#C2	1.158
C2-C3	1.434
C3:C4	1.395
C4:C5	1.388
C5:C6	1.394
C6-C7	1.512
C7-C8	1.515
C8=O9	1.207
C7-C10	1.529
C10-C11	1.501
C11-C12	1.460
C12-O13	1.431
C6:C14	1.397
C14:C15	1.387
C15:C3	1.396
O13-C11	1.435
C4-H16	1.080
C5-H17	1.082
C7-H18	1.094
C8-H19	1.104
C10-H20	1.091
C10-H21	1.091
C11-H22	1.083
C12-H23	1.082
C12-H24	1.083
C14-H25	1.082
C15-H26	1.080

angle	value (degrees)
N1-C2-C3	179.9
C2-C3-C4	119.9
C2-C3-C15	119.9
C4-C3-C15	120.2
C3-C4-C5	119.6
C4-C5-C6	120.8
C5-C6-C7	120.9
C5-C6-C14	119.1
C7-C6-C14	120.0
C6-C7-C8	108.1
C6-C7-C10	112.4
C8-C7-C10	112.3
C7-C8-O9	124.2
C7-C10-C11	111.4

### CN(C)/C=C\CC(C)(C)C

bond	length (Å)
C1-N2	1.457
N2-C3	1.451
N2-C4	1.415
C4=C5	1.337
C5-C6	1.496
C6-C7	1.540
C7-C8	1.526
C7-C9	1.527
C7-C10	1.527
C1-H11	1.099
C1-H12	1.089
C1-H13	1.086
C3-H14	1.089
C3-H15	1.100
C3-H16	1.088
C4-H17	1.088
C5-H18	1.083
C6-H19	1.096
C6-H20	1.092
C8-H21	1.091
C8-H22	1.090
C8-H23	1.091
C9-H24	1.091
C9-H25	1.091
C9-H26	1.091
C10-H27	1.090
C10-H28	1.091
C10-H29	1.091

angle	value (degrees)
C1-N2-C3	110.9
C1-N2-C4	113.6
C3-N2-C4	112.0
N2-C4-C5	124.6
C4-C5-C6	125.0
C5-C6-C7	114.6
C6-C7-C8	109.8
C6-C7-C9	108.0
C6-C7-C10	111.1
C8-C7-C9	109.3
C8-C7-C10	109.8
C9-C7-C10	108.9

### CC(C)(C)[C@H](c1ccccc1)c1cccc2ncnnc12

bond	length (Å)
C1-C2	1.528
C2-C3	1.530
C2-C4	1.527
C2-C5	1.564
C5-C6	1.519
C6:C7	1.397
C7:C8	1.390
C8:C9	1.389
C9:C10	1.390
C10:C11	1.391
C5-C12	1.517
C12:C13	1.374
C13:C14	1.417
C14:C15	1.367
C15:C16	1.412
C16:N17	1.355
N17:C18	1.309
C18:N19	1.361
N19:N20	1.300
N20:C21	1.361
C11:C6	1.398
C21:C12	1.433
C21:C16	1.415
C1-H22	1.091
C1-H23	1.090
C1-H24	1.091
C3-H25	1.091
C3-H26	1.090
C3-H27	1.091
C4-H28	1.091
C4-H29	1.089
C4-H30	1.090
C5-H31	1.089
C7-H32	1.083
C8-H33	1.081
C9-H34	1.081
C10-H35	1.081
C11-H36	1.079
C13-H37	1.078
C14-H38	1.081
C15-H39	1.080
C18-H40	1.081

angle	value (degrees)
C1-C2-C3	108.7
C1-C2-C4	108.9
C1-C2-C5	107.7
C3-C2-C4	108.3
C3-C2-C5	108.2
C4-C2-C5	114.9
C2-C5-C6	115.6
C2-C5-C12	113.7
C6-C5-C12	112.8
C5-C6-C7	117.5
C5-C6-C11	124.9
C7-C6-C11	117.6
C6-C7-C8	121.6
C7-C8-C9	120.0

### NCCC[C@H](Br)B(O)O

bond	length (Å)
N1-C2	1.463
C2-C3	1.521
C3-C4	1.521
C4-C5	1.523
C5-Br6	1.972
C5-B7	1.588
B7-O8	1.361
B7-O9	1.355
N1-H10	1.011
N1-H11	1.012
C2-H12	1.095
C2-H13	1.092
C3-H14	1.093
C3-H15	1.093
C4-H16	1.090
C4-H17	1.094
C5-H18	1.090
O8-H19	0.960
O9-H20	0.962

angle	value (degrees)
N1-C2-C3	110.3
C2-C3-C4	112.7
C3-C4-C5	114.3
C4-C5-Br6	110.5
C4-C5-B7	113.0
Br6-C5-B7	109.9
C5-B7-O8	115.5
C5-B7-O9	125.0
O8-B7-O9	119.4

### CC(C)c1cc(Br)no1

bond	length (Å)
C1-C2	1.528
C2-C3	1.528
C2-C4	1.490
C4:C5	1.357
C5:C6	1.417
C6-Br7	1.860
C6:N8	1.304
N8:O9	1.398
O9:C4	1.347
C1-H10	1.089
C1-H11	1.089
C1-H12	1.089
C2-H13	1.091
C3-H14	1.089
C3-H15	1.089
C3-H16	1.089
C5-H17	1.074

angle	value (degrees)
C1-C2-C3	111.2
C1-C2-C4	110.8
C3-C2-C4	110.7
C2-C4-C5	133.4
C2-C4-O9	116.8
C5-C4-O9	109.8
C4-C5-C6	103.0
C5-C6-Br7	126.9
C5-C6-N8	113.4
Br7-C6-N8	119.7
C6-N8-O9	104.3
N8-O9-C4	109.6